Geometry (computed, gas phase, Å, at the energy minimum)

CC(=O)[C@H]1C[C@H](C(N)=O)[C@H](Br)N1, C7H11BrN2O2:

23
C7H11BrN2O2
H -2.690 2.377 0.996
H -3.161 1.318 -0.325
C -1.951 0.367 1.144
O -2.206 -0.632 1.778
H 2.483 -1.944 0.836
N -0.493 1.147 -0.681
H 1.348 -0.227 1.277
H 0.586 0.623 -2.407
Br 2.336 1.592 -0.913
C 0.708 -0.801 -0.711
C -3.009 1.363 0.753
C -0.519 0.697 0.723
H -0.128 -1.366 -1.134
O 2.249 -1.666 -2.294
H -3.936 1.130 1.267
H -0.036 -1.343 1.288
C 1.953 -1.562 -1.121
H -0.588 2.143 -0.811
N 2.654 -2.160 -0.127
C 0.429 -0.511 0.766
C 0.621 0.582 -1.327
H 3.516 -2.610 -0.376
H -0.167 1.486 1.397

Rotational constants (GHz): 0.985, 0.470, 0.364

CC(=O)[C@H]1C[C@H](C(N)=O)[C@@H](Br)N1, C7H11BrN2O2:

23
C7H11BrN2O2
H -0.388 -0.511 -2.162
C 0.367 -0.104 0.928
C -1.787 -2.344 1.060
H -0.039 3.771 -0.332
H -0.248 2.245 -1.164
C 1.094 2.255 0.397
H -2.221 -3.318 0.859
H 2.406 0.623 0.599
O 1.599 2.871 1.316
N -0.129 0.105 -1.400
C 1.406 0.772 0.205
H -0.983 -2.443 1.789
O -1.297 -2.331 -1.275
Br 2.311 -1.442 -1.386
C -0.729 -0.324 -0.135
H -2.538 -1.684 1.497
H -1.595 0.308 0.088
N 0.223 2.813 -0.479
C -1.262 -1.748 -0.215
H -0.010 0.368 1.832
H 1.721 0.891 -1.993
H 0.835 -1.049 1.199
C 1.268 0.274 -1.225

Rotational constants (GHz): 0.764, 0.581, 0.394

CC(=O)[C@H]1C[C@H](C(N)=O)CCO1, C8H13NO3:

25
C8H13NO3
C -0.613 -0.204 0.586
H 0.341 -1.870 -0.338
C 0.643 -0.925 0.118
O -1.484 0.051 -0.494
C -1.351 -1.000 1.653
C 1.372 -0.078 -0.930
H -0.641 1.874 -0.974
H -3.168 -1.500 0.662
H 0.846 1.015 -2.719
H 2.927 0.048 1.164
H -3.238 -0.012 1.567
O 1.897 2.277 -0.816
C -0.874 0.917 -1.449
H -1.622 1.082 -2.221
H -3.234 -1.570 2.449
H 3.293 1.738 1.152
H 2.184 -0.672 -1.358
C 0.387 0.305 -2.033
H 1.257 -1.168 0.983
N 2.821 0.951 0.747
O -0.717 -1.553 2.526
C 2.033 1.166 -0.338
H -0.329 0.750 1.060
H 0.120 -0.594 -2.589
C -2.849 -1.029 1.591

Rotational constants (GHz): 1.542, 0.669, 0.538

CC(=O)[C@H]1C[C@H](Br)[C@H](C(N)=O)[C@H](C)C1, C10H16BrNO2:

30
C10H16BrNO2
O -1.848 -1.805 0.712
H 0.145 -2.223 -0.676
C -1.236 -1.303 1.639
N -1.598 -1.510 2.935
H 1.846 -1.889 -1.025
H 0.149 -0.669 -2.475
C -0.444 0.864 0.578
H -0.936 -1.324 3.665
O 2.562 0.836 -1.060
H -1.845 2.510 0.594
H 2.199 2.317 -3.069
C -0.698 0.476 -0.878
C -1.643 1.600 1.160
C 1.141 -1.046 0.805
H 1.716 0.835 -3.917
H 0.477 1.863 -3.220
H -1.579 -0.163 -0.926
C 0.485 -0.278 -1.510
H 0.248 0.016 2.422
H -1.468 1.881 2.199
H 0.423 1.531 0.609
H -2.267 -2.243 3.094
C 0.922 -1.460 -0.638
Br 1.657 -2.618 1.863
H -0.917 1.382 -1.448
C 1.611 0.696 -1.802
H -2.536 0.976 1.123
C -0.060 -0.356 1.442
C 1.491 1.494 -3.076
H 2.002 -0.391 0.879

Rotational constants (GHz): 0.687, 0.413, 0.299